## Calculated geometry (isolated molecules, Å, at the energy minimum)

### CN(C[N+](=O)[O-])[C@@H]1CCC[C@H]1C(F)(F)F, C8H13F3N2O2

28
CN(C[N+](=O)[O-])[C@@H]1CCC[C@H]1C(F)(F)F C8H13F3N2O2
C 0.52 2.47 -0.49
N 0.64 1.21 0.24
C 1.97 0.85 0.52
N 2.86 0.51 -0.69
O 2.36 0.51 -1.80
O 4.03 0.25 -0.43
C -0.25 0.16 -0.24
C -1.70 0.65 -0.36
C -2.53 -0.61 -0.22
C -1.84 -1.32 0.95
C -0.34 -1.05 0.73
C 0.34 -2.28 0.19
F -0.24 -2.73 -0.93
F 1.63 -2.06 -0.10
F 0.31 -3.28 1.08
H 0.70 2.36 -1.56
H 1.24 3.18 -0.08
H -0.47 2.89 -0.34
H 2.05 -0.04 1.14
H 2.51 1.67 0.99
H 0.08 -0.20 -1.23
H -1.91 1.33 0.47
H -1.88 1.19 -1.30
H -2.45 -1.22 -1.12
H -3.58 -0.41 -0.03
H -2.15 -0.85 1.89
H -2.07 -2.38 1.02
H 0.15 -0.81 1.68

Rotational constants (GHz): 0.812, 0.531, 0.376

### CN(C[Si](C)(C)C)C1CC1, C8H19NSi

29
CN(C[Si](C)(C)C)C1CC1 C8H19NSi
C -0.14 0.76 2.10
N -0.27 -0.29 1.10
C 0.87 -0.27 0.17
Si 0.61 0.85 -1.32
C 0.20 2.62 -0.86
C 2.19 0.83 -2.32
C -0.80 0.14 -2.31
C -0.41 -1.56 1.73
C -1.14 -2.63 0.98
C -1.79 -1.96 2.17
H -0.06 1.73 1.62
H 0.74 0.61 2.73
H -1.03 0.75 2.74
H 1.82 -0.06 0.70
H 0.98 -1.27 -0.25
H -0.76 2.68 -0.34
H 0.97 3.07 -0.22
H 0.13 3.23 -1.76
H 2.47 -0.19 -2.60
H 3.02 1.26 -1.76
H 2.08 1.41 -3.24
H -1.03 0.75 -3.18
H -0.56 -0.87 -2.66
H -1.70 0.07 -1.69
H 0.42 -1.88 2.36
H -0.81 -3.65 1.08
H -1.51 -2.35 -0.00
H -2.58 -1.25 1.96
H -1.90 -2.53 3.07

Rotational constants (GHz): 1.831, 0.634, 0.574

### CN(C[Si](C)(C)C)c1ccncc1, C10H18N2Si

31
CN(C[Si](C)(C)C)c1ccncc1 C10H18N2Si
C -2.23 0.55 -0.71
N -0.93 -0.08 -0.63
C 0.23 0.74 -1.01
Si 1.07 1.55 0.48
C 1.70 0.23 1.64
C -0.19 2.61 1.37
C 2.47 2.60 -0.15
C -0.85 -1.44 -0.58
C 0.38 -2.13 -0.58
C 0.39 -3.51 -0.51
N -0.70 -4.28 -0.44
C -1.86 -3.62 -0.43
C -2.00 -2.25 -0.50
H -2.10 1.63 -0.64
H -2.86 0.24 0.13
H -2.75 0.32 -1.64
H -0.12 1.52 -1.70
H 0.93 0.14 -1.59
H 2.07 0.69 2.57
H 0.92 -0.47 1.91
H 2.53 -0.33 1.21
H 0.27 3.09 2.23
H -0.59 3.39 0.72
H -1.02 2.01 1.73
H 3.00 3.09 0.67
H 2.11 3.39 -0.82
H 3.20 2.01 -0.70
H 1.32 -1.60 -0.61
H 1.34 -4.03 -0.51
H -2.75 -4.24 -0.38
H -2.99 -1.82 -0.51

Rotational constants (GHz): 1.332, 0.403, 0.350

### CN(C[Si](C)(C)C)c1cn[nH]c1, C8H17N3Si

29
CN(C[Si](C)(C)C)c1cn[nH]c1 C8H17N3Si
C 0.44 0.77 2.10
N 0.66 0.37 0.73
C -0.04 -0.88 0.38
Si -1.64 -0.52 -0.55
C -2.72 0.63 0.44
C -2.53 -2.14 -0.86
C -1.17 0.29 -2.16
C 1.98 0.47 0.31
C 2.51 0.09 -0.95
N 3.81 0.38 -1.05
N 4.12 0.94 0.13
C 3.06 1.01 0.98
H -0.62 0.74 2.32
H 0.78 1.80 2.24
H 0.97 0.12 2.81
H -0.20 -1.49 1.28
H 0.61 -1.49 -0.26
H -2.21 1.57 0.64
H -3.01 0.19 1.40
H -3.64 0.85 -0.11
H -2.82 -2.62 0.07
H -1.90 -2.83 -1.42
H -3.44 -1.97 -1.45
H -0.59 -0.38 -2.80
H -2.06 0.60 -2.73
H -0.57 1.18 -1.98
H 2.00 -0.36 -1.78
H 5.06 1.24 0.29
H 3.16 1.44 1.97

Rotational constants (GHz): 1.579, 0.441, 0.389

### CN(C[Si](C)(C)C)c1ncnnc1Cl, C8H15ClN4Si

29
CN(C[Si](C)(C)C)c1ncnnc1Cl C8H15ClN4Si
C -2.09 1.04 0.93
N -1.47 -0.08 0.23
C -0.83 0.25 -1.05
Si 0.98 0.85 -0.92
C 2.08 -0.32 -1.87
C 1.07 2.56 -1.67
C 1.49 0.93 0.88
C -1.17 -1.25 0.80
N -0.20 -1.98 0.25
C 0.15 -3.10 0.88
N -0.36 -3.59 2.00
N -1.42 -2.93 2.50
C -1.84 -1.84 1.92
Cl -3.34 -1.23 2.53
H -1.55 1.95 0.64
H -3.14 1.16 0.66
H -2.01 0.93 2.00
H -0.87 -0.62 -1.69
H -1.45 1.03 -1.51
H 2.02 -1.32 -1.46
H 1.79 -0.36 -2.92
H 3.13 0.01 -1.83
H 0.73 2.54 -2.71
H 0.45 3.26 -1.12
H 2.09 2.94 -1.66
H 2.51 1.31 0.96
H 0.84 1.60 1.45
H 1.46 -0.05 1.35
H 0.95 -3.68 0.44

Rotational constants (GHz): 0.940, 0.362, 0.290

### CN(C[Si](C)(C)[C@@H]1CCCCN1)[C@H]1CCC[C@@H]2OCCC[C@@H]21, C18H36N2OSi

58
CN(C[Si](C)(C)[C@@H]1CCCCN1)[C@H]1CCC[C@@H]2OCCC[C@@H]21 C18H36N2OSi
C 2.10 -2.43 -0.22
N 0.89 -1.66 -0.01
C 0.06 -1.76 -1.22
Si 0.52 -0.54 -2.59
C -0.79 -0.71 -3.92
C 2.20 -0.85 -3.36
C 0.49 1.19 -1.85
C -0.88 1.63 -1.31
C -0.80 3.03 -0.70
C -0.21 4.02 -1.70
C 1.12 3.51 -2.25
N 1.05 2.16 -2.81
C 0.15 -2.10 1.20
C 1.08 -2.28 2.40
C 1.71 -0.96 2.83
C 0.63 0.05 3.20
C -0.32 0.24 2.03
O -1.34 1.20 2.30
C -2.31 0.77 3.25
C -3.00 -0.51 2.81
C -1.97 -1.60 2.55
C -0.94 -1.08 1.55
H 1.91 -3.51 -0.24
H 2.54 -2.16 -1.18
H 2.84 -2.22 0.55
H -0.98 -1.54 -0.98
H 0.05 -2.80 -1.60
H -1.79 -0.53 -3.52
H -0.78 -1.71 -4.35
H -0.63 -0.00 -4.73
H 3.01 -0.57 -2.69
H 2.32 -1.90 -3.64
H 2.30 -0.25 -4.26
H 1.19 1.16 -1.01
H -1.60 1.64 -2.14
H -1.25 0.93 -0.57
H -1.78 3.36 -0.37
H -0.17 2.99 0.19
H -0.91 4.15 -2.54
H -0.07 5.00 -1.24
H 1.51 4.18 -3.01
H 1.86 3.48 -1.43
H 0.47 2.19 -3.64
H -0.33 -3.07 0.99
H 0.48 -2.68 3.22
H 1.84 -3.03 2.19
H 2.32 -0.56 2.02
H 2.38 -1.13 3.68
H 1.07 1.02 3.46
H 0.10 -0.31 4.09
H 0.24 0.67 1.21
H -1.85 0.63 4.23
H -3.02 1.60 3.33
H -3.56 -0.31 1.89
H -3.72 -0.81 3.57
H -2.44 -2.50 2.16
H -1.50 -1.87 3.49
H -1.50 -0.83 0.65

Rotational constants (GHz): 0.335, 0.203, 0.159